# Conformers (calculated, gas phase, atoms numbered as in the SMILES, hydrogens last, from a machine-learned potential, ±0.1 kcal/mol)

## FC(F)(F)O[C@@H]1C[C@@H]2NCO[C@@H]2N1C#C[C@H]1CCCCCNC1

conformer  shape                                                                ΔE (kcal/mol)
1          F1-C2-O5-C6 -74°; C2-O5-C6-C7 -173°                                  0.00
2          F1-C2-O5-C6 50°; C2-O5-C6-C7 -164°                                   1.64
3          F1-C2-O5-C6 170°; C2-O5-C6-C7 -163°                                  1.69
4          F1-C2-O5-C6 48°; C2-O5-C6-C7 -172°                                   1.82
5          F1-C2-O5-C6 178°; C2-O5-C6-C7 -114°; hydrogen bond N9-H···O5 2.30 Å  1.99

## FC(F)(F)O[C@@H]1C[C@@H]2NCSC[C@@]21Cc1cccnn1

conformer  shape                                                                            ΔE (kcal/mol)
1          F1-C2-O5-C6 176°; C2-O5-C6-C7 -93°; C12-C13-C14-C15 177°; C13-C14-C15-C16 96°    0.00
2          F1-C2-O5-C6 -63°; C2-O5-C6-C7 -87°; C12-C13-C14-C15 163°; C13-C14-C15-C16 -103°  0.73
3          F1-C2-O5-C6 176°; C2-O5-C6-C7 -90°; C12-C13-C14-C15 -69°; C13-C14-C15-C16 -89°   0.87
4          F1-C2-O5-C6 -72°; C2-O5-C6-C7 -169°; C12-C13-C14-C15 -65°; C13-C14-C15-C16 88°   1.44
5          F1-C2-O5-C6 60°; C2-O5-C6-C7 -165°; C12-C13-C14-C15 166°; C13-C14-C15-C16 -102°  3.07

## FC(F)(F)O[C@@H]1C[C@H]2NCSC[C@@]21Cc1cccnn1

conformer  shape                                                                                                                                                                         ΔE (kcal/mol)
1          F1-C2-O5-C6 -174°; C2-O5-C6-C7 -162°; C12-C13-C14-C15 -65°; C13-C14-C15-C16 94°; C7 on C8 equatorial; C14 on C13 axial; C6 on C13 equatorial                                  0.00
2          F1-C2-O5-C6 177°; C2-O5-C6-C7 -97°; C12-C13-C14-C15 -64°; C13-C14-C15-C16 95°; C7 on C8 equatorial; C14 on C13 axial; C6 on C13 equatorial                                    0.67
3          F1-C2-O5-C6 67°; C2-O5-C6-C7 -163°; C12-C13-C14-C15 169°; C13-C14-C15-C16 100°; C7 on C8 equatorial; C14 on C13 axial; C6 on C13 equatorial; hydrogen bond N9-H···N20 2.22 Å  1.57

## FC(F)(F)O[C@@H]1C[C@H]2NCSC[C@]21Cc1cccnn1

conformer  shape                                                                           ΔE (kcal/mol)
1          F1-C2-O5-C6 65°; C2-O5-C6-C7 -151°; C12-C13-C14-C15 -65°; C13-C14-C15-C16 112°  0.00
2          F1-C2-O5-C6 -63°; C2-O5-C6-C7 -95°; C12-C13-C14-C15 -64°; C13-C14-C15-C16 112°  0.06
3          F1-C2-O5-C6 -65°; C2-O5-C6-C7 -99°; C12-C13-C14-C15 67°; C13-C14-C15-C16 -176°  0.65
4          F1-C2-O5-C6 -59°; C2-O5-C6-C7 -162°; C12-C13-C14-C15 -63°; C13-C14-C15-C16 96°  1.75
5          F1-C2-O5-C6 -64°; C2-O5-C6-C7 -86°; C12-C13-C14-C15 -68°; C13-C14-C15-C16 177°  2.26